Calculated positions (Å), a relaxed molecule. Atoms in no particular order

16
C6H8O2
O -1.297 -2.822 0.211
H 3.213 1.779 -0.507
C 0.275 0.491 -0.423
O -2.306 -0.539 1.583
C -1.860 0.066 0.638
C 2.247 2.279 -0.539
H -1.281 -0.641 -1.264
H 2.190 2.853 -1.462
H -2.208 1.083 0.399
H -1.913 -2.565 0.903
C -0.796 -0.496 -0.291
H 0.496 -2.200 -0.473
C -0.281 -1.848 0.203
C 1.164 1.303 -0.469
H 0.162 -1.717 1.193
H 2.195 2.971 0.299

Bonds of each atom but hydrogen, with their lengths:
O1: H10 0.961, C13 1.407
C3: C11 1.462, C14 1.205
O4: C5 1.207
C5: O4 1.207, H9 1.101, C11 1.520
C6: H2 1.088, H8 1.088, C14 1.460, H16 1.088
C11: C3 1.462, C5 1.520, H7 1.097, C13 1.529
C13: O1 1.407, C11 1.529, H12 1.088, H15 1.092
C14: C3 1.205, C6 1.460

Double bond: O4=C5
Triple bond: C3#C14

C11 [C@H]: H7, C5, C13 anticlockwise seen from C3

SMILES: CC#C[C@H](C=O)CO

Atoms in the order of the SMILES: C6, C14, C3, C11, C5, O4, C13, O1